Calculated effects of one substituent (isolated molecules, 298.15 K, machine-learned potential, ±2 kJ/mol)

**Bond dissociation enthalpy**

substituent: molecule | product | bond dissociation enthalpy (kJ/mol)
- hydroxymethyl: COC(=O)CC(=O)c1cccc(CO)c1 | COC(=O)CC(=O)c1[c]c(CO)ccc1 + [H] | 461.0
- amino: COC(=O)CC(=O)c1cccc(N)c1 | COC(=O)CC(=O)c1[c]c(N)ccc1 + [H] | 471.7
- formyl: COC(=O)CC(=O)c1cccc(C=O)c1 | COC(=O)CC(=O)c1[c]c(C=O)ccc1 + [H] | 473.1
- ethynyl: C#Cc1cccc(C(=O)CC(=O)OC)c1 | C#Cc1[c]c(C(=O)CC(=O)OC)ccc1 + [H] | 473.8
- cyano: COC(=O)CC(=O)c1cccc(C#N)c1 | COC(=O)CC(=O)c1[c]c(C#N)ccc1 + [H] | 474.6

**Proton affinity**

substituent: molecule | product | proton affinity (kJ/mol)
- carboxy: CSc1cc(C(=O)O)n[nH]1 | CSc1cc(C(=O)O)[nH+][nH]1 | 896.1
- hydroxy: CSc1cc(O)n[nH]1 | CSc1cc(O)[nH+][nH]1 | 912.3
- H: CSc1ccn[nH]1 | CSc1cc[nH+][nH]1 | 914.7
- methyl: CSc1cc(C)n[nH]1 | CSc1cc(C)[nH+][nH]1 | 931.9
- acetamido: CSc1cc(NC(C)=O)n[nH]1 | CSc1cc(NC(C)=O)[nH+][nH]1 | 948.0